Computed reaction enthalpies from bond strengths (isolated molecules, 298.15 K, bond dissociation enthalpies in kJ/mol, machine-learned potential, ±1.8 kJ/mol):

CSCC=S + water (O) → OCC=S + methanethiol (CS)
Broken: C-S in CSCC=S 228.1, O-H in water (O) 496.4
Formed: C-O in OCC=S 320.3, S-H in methanethiol (CS) 360.3
ΔH = 724.5 - 680.6 = 43.9 kJ/mol